## Conformers of COC(=O)[C@]1(C(C)=O)CNCc2snnc21 (calculated, gas phase, atoms numbered as in the SMILES, hydrogens last, machine-learned potential, ±0.4 kJ/mol)

| conformer | shape | ΔE (kJ/mol) |
| --- | --- | --- |
| 1 | C1-O2-C3-O4 -2°; O2-C3-C5-C6 -159°; C3-C5-C6-C7 51° | 0.00 |
| 2 | C1-O2-C3-O4 1°; O2-C3-C5-C6 29°; C3-C5-C6-C7 62° | 4.28 |
| 3 | C1-O2-C3-O4 0°; O2-C3-C5-C6 26°; C3-C5-C6-C7 61° | 8.65 |
| 4 | C1-O2-C3-O4 -2°; O2-C3-C5-C6 -144°; C3-C5-C6-C7 38° | 8.87 |
| 5 | C1-O2-C3-O4 1°; O2-C3-C5-C6 -117°; C3-C5-C6-C7 37° | 10.57 |